A distorted molecule: computed positions (Å) and forces (eV/Å, ±0.009); atoms in the order of the SMILES, hydrogens last

# [N-]=[N+]=N/C=C\C1CC1

Energy above the relaxed shape: 4.583 eV

15
positions, forces
N 2.681 -3.210 1.857 -0.947 1.311 -1.045
N 2.023 -2.337 1.462 5.213 -6.969 3.239
N 1.330 -1.435 1.285 -3.969 5.328 -4.692
C 1.265 -1.183 -0.311 1.873 -3.526 10.933
C 0.527 -0.341 -0.691 -9.790 7.710 6.559
C -0.654 0.458 0.170 1.788 0.999 -3.336
C -1.992 0.784 -0.533 2.928 2.978 1.535
C -0.972 2.066 -0.347 1.695 -5.201 -2.150
H 1.890 -1.683 -0.786 5.604 -4.557 -4.037
H 0.410 -0.090 -1.560 -0.801 2.412 -9.598
H -0.566 0.415 1.247 -0.463 -0.428 -0.146
H -2.185 0.757 -1.609 -0.152 -1.017 0.706
H -2.739 0.857 0.252 -0.598 -0.137 -0.874
H -0.937 2.673 0.465 -0.592 1.645 2.219
H -0.175 2.342 -1.118 -1.788 -0.548 0.689